## Geometry (calculated, isolated molecules, Å, at the energy minimum)

13
C6H5ClO
C 0.0122 0.8114 -1.2172
C 0.3516 -0.8721 0.9750
H -2.4586 0.3822 1.6680
C -0.7991 -0.0989 0.8600
C 1.1566 0.0388 -1.0954
O -1.7258 -0.2084 1.8536
H 0.4673 -1.5189 1.8320
H -1.8647 1.3426 -0.3246
Cl 2.3806 0.1218 -2.3187
H 2.2297 -1.3974 0.0764
C -0.9691 0.7414 -0.2342
H -0.1125 1.4604 -2.0710
C 1.3319 -0.8030 -0.0039
SMILES: Oc1ccc(Cl)cc1

14
C6H6O2
C -0.5285 1.0868 -0.6902
C -0.6821 0.9907 0.6881
O 1.0269 -2.1326 1.4192
C 0.1541 0.0934 -1.3786
O -1.0254 2.1337 -1.4187
H 1.4895 -2.7294 0.8282
H 1.2124 -1.7649 -1.2285
H -1.4888 2.7302 -0.8282
C 0.6816 -0.9912 -0.6882
C 0.5284 -1.0869 0.6901
H -0.2681 -0.1765 2.4491
H -1.2126 1.7643 1.2288
H 0.2675 0.1766 -2.4493
C -0.1551 -0.0940 1.3783
SMILES: Oc1ccc(O)cc1

23
C12H10S
H -4.7374 1.9932 -1.5886
C 1.7202 -1.2262 -0.2326
H -2.6050 2.5483 -0.8574
C -0.4458 0.0187 -0.1471
H 0.8911 1.3640 1.7810
C -2.2454 1.5349 -0.7398
H 4.5766 -0.8010 1.5429
C 1.4919 0.5887 1.3251
C -3.0747 0.4578 -1.0464
H 3.2028 0.9989 2.5468
C -1.2886 -1.0517 -0.4564
C 3.5638 -0.6367 1.2037
C 0.9368 -0.2099 0.3215
H -3.2235 -1.6852 -1.1229
H 1.3134 -1.8374 -1.0270
S -4.7291 0.6576 -1.6207
H -0.3115 2.1607 -0.0843
C 2.7937 0.3774 1.7628
C 3.0221 -1.4378 0.2043
H -0.9324 -2.0648 -0.3283
H 3.6167 -2.2222 -0.2425
C -2.5865 -0.8403 -0.8988
C -0.9492 1.3128 -0.2954
SMILES: Sc1ccc(-c2ccccc2)cc1

26
C13H12S
C 3.0405 -0.1608 -1.1967
H 3.3446 -0.6199 -2.1268
S -4.3853 -2.7074 -0.1050
H -5.2206 -2.0648 -0.9265
H -0.1301 2.0448 1.2039
C -1.1200 0.4855 0.1269
H -1.9551 -2.5826 1.3298
C -1.0365 -0.7090 0.8438
C 2.2474 1.0204 1.1846
H -4.0988 -0.0801 -1.4110
H 1.9403 1.4821 2.1143
C -3.1538 -1.4461 -0.0463
C 3.9272 -0.1069 -0.1239
C -0.0393 1.5344 0.2427
C 3.5276 0.4843 1.0672
H 4.2084 0.5297 1.9055
C -2.2347 0.6891 -0.6807
H -0.1998 2.2897 -0.5288
H -2.3198 1.6054 -1.2511
C -2.0386 -1.6638 0.7648
H 1.0741 0.3176 -1.9059
C 1.7648 0.3719 -1.0740
C -3.2454 -0.2626 -0.7722
C 1.3538 0.9715 0.1184
H -0.1707 -0.8984 1.4652
H 4.9196 -0.5239 -0.2181
SMILES: Sc1ccc(Cc2ccccc2)cc1

13
C6H5ClS
C 0.9857 -0.7872 -0.7542
Cl -0.4372 -1.8443 -2.7907
H 1.8343 -1.3043 -1.1766
C -1.3610 -0.2313 -0.8306
H 2.0992 0.0579 0.8626
H 1.4454 1.4597 2.5980
C -0.2587 -0.8888 -1.3593
C 1.1283 -0.0185 0.3937
C 0.0315 0.6485 0.9364
H -2.0704 1.0500 0.7287
S 0.1387 1.6410 2.3888
H -2.3229 -0.3193 -1.3127
C -1.2129 0.5366 0.3160
SMILES: Sc1ccc(Cl)cc1

15
C6H5N3O
C -1.1214 0.8825 -0.3016
H 1.5709 0.1880 -2.2397
H 0.0500 1.6503 -3.1283
H -2.0241 1.4749 -0.3207
H -1.4834 0.0731 1.6441
N -0.6343 -1.6267 3.7952
C 0.3589 -0.6627 0.8048
C -0.8109 0.0937 0.7968
C 1.2142 -0.6267 -0.2897
C 0.9026 0.1620 -1.3884
C -0.2648 0.9180 -1.3956
O -0.6217 1.7115 -2.4463
N 0.7554 -1.4968 1.8874
H 2.1182 -1.2172 -0.2722
N -0.0095 -1.5239 2.8543
SMILES: [N-]=[N+]=Nc1ccc(O)cc1